# Enthalpies of homolysis, calculated (isolated molecules, 298.15 K, from a machine-learned potential, ±0.4 kcal/mol)

## NC(=O)c1cscc1F

| bond | radicals formed | enthalpy of homolysis (kcal/mol) |
| --- | --- | --- |
| C-N | [NH2] + O=[C]c1cscc1F | 101.2 |
| C-C | N[C]=O + Fc1[c]csc1 | 106.0 |
| N-H | [NH]C(=O)c1cscc1F + [H] | 114.1 |
| C-H | NC(=O)c1cs[c]c1F + [H] | 120.1 |
| C-H | NC(=O)c1[c]scc1F + [H] | 120.1 |
| C-F | NC(=O)c1[c]csc1 + [F] | 125.3 |

## COC1CN1

| bond | radicals formed | enthalpy of homolysis (kcal/mol) |
| --- | --- | --- |
| C-O | [CH3] + [O]C1CN1 | 71.0 |
| C-O | C[O] + [CH]1CN1 | 94.8 |
| N-H | COC1C[N]1 + [H] | 96.5 |
| C-H | [CH2]OC1CN1 + [H] | 97.3 |
| C-H | CO[C]1CN1 + [H] | 102.4 |
| C-H | COC1[CH]N1 + [H] | 104.9 |

## C#CCC#CCO

| bond | radicals formed | enthalpy of homolysis (kcal/mol) |
| --- | --- | --- |
| C-H | C#C[CH]C#CCO + [H] | 80.7 |
| C-O | C#CCC#C[CH2] + [OH] | 80.8 |
| C-H | C#CCC#C[CH]O + [H] | 83.8 |
| O-H | C#CCC#CC[O] + [H] | 106.2 |
| C-C | C#C[CH2] + [C]#CCO | 110.8 |
| C-C | [C]#C + [CH2]C#CCO | 110.8 |
| C-C | [C]#CCC#C + [CH2]O | 119.8 |
| C-H | [C]#CCC#CCO + [H] | 133.6 |

## C=CC=CC=CF

| bond | radicals formed | enthalpy of homolysis (kcal/mol) |
| --- | --- | --- |
| C-H | C=[C]C=CC=CF + [H] | 96.2 |
| C-H | C=CC=C[C]=CF + [H] | 100.6 |
| C-H | C=C[C]=CC=CF + [H] | 103.9 |
| C-H | C=CC=[C]C=CF + [H] | 105.1 |
| C-H | [CH]=CC=CC=CF + [H] | 112.4 |
| C-H | C=CC=CC=[C]F + [H] | 113.7 |
| C-C | [CH]=C + [CH]=CC=CF | 117.6 |
| C-C | [CH]=CC=C + [CH]=CF | 121.2 |
| C-F | [CH]=CC=CC=C + [F] | 124.5 |